## Computed heats of reaction (isolated molecules, 298.15 K, ±3 kJ/mol)

reaction: type; heat of reaction (kJ/mol)
C=C=CCSC + BrBr ⇌ C=C(Br)C(Br)CSC: addition of bromine to the C=C bond; -153
C=C=CCSC + Br ⇌ CSCC=C(C)Br: addition of hydrogen bromide to the C=C bond; -127
C=C=CC[N+](=O)[O-] + Cl ⇌ C=C(Cl)CC[N+](=O)[O-]: addition of hydrogen chloride to the C=C bond; -115
C=C=CC[N+](=O)[O-] + C=CC=C ⇌ C=C1CC=CCC1C[N+](=O)[O-]: Diels-Alder reaction with 1,3-butadiene; -223
C=C=CC[Si](C)(C)C + O ⇌ C=C(O)CC[Si](C)(C)C: addition of water to the C=C bond; -104
C=C=CC[Si](C)(C)C + ClCl ⇌ C=C=CC[Si](C)(C)CCl + Cl: chlorination of a saturated carbon; -109
C=C=CCc1ccc(C#N)cc1 + C=CC=C ⇌ C=C1CC=CCC1Cc1ccc(C#N)cc1: Diels-Alder reaction with 1,3-butadiene; -217
C=C=CCc1ccc(C#N)cc1 + BrBr ⇌ C=C(Br)C(Br)Cc1ccc(C#N)cc1: addition of bromine to the C=C bond; -163
C=C=CCc1ccc(C)cc1 + [H][H] ⇌ C=CCCc1ccc(C)cc1: hydrogenation of the C=C bond; -164
C=C=CCc1ccc(C)cc1 + C=CC=C ⇌ Cc1ccc(CC=C2CC=CCC2)cc1: Diels-Alder reaction with 1,3-butadiene; -213
C=C=CCc1ccc(N)cc1 + O[N+](=O)[O-] ⇌ C=C=CCc1ccc(N)cc1[N+](=O)[O-] + O: nitration of the aromatic ring with nitric acid; -124
C=C=CCc1ccc(N)cc1 + Cl ⇌ C=CC(Cl)Cc1ccc(N)cc1: addition of hydrogen chloride to the C=C bond; -109
C=C=CCc1ccc([N+](=O)[O-])cc1 + ClCl ⇌ C=C=CC(Cl)c1ccc([N+](=O)[O-])cc1 + Cl: chlorination of a saturated carbon; -118
C=C=CCc1ccc([N+](=O)[O-])cc1 + [H][H] ⇌ C=CCCc1ccc([N+](=O)[O-])cc1: hydrogenation of the C=C bond; -165
C=C=CCc1ccco1 + [H][H] ⇌ C=CCCc1ccco1: hydrogenation of the C=C bond; -166
C=C=CCc1ccco1 + Br ⇌ CC(Br)=CCc1ccco1: addition of hydrogen bromide to the C=C bond; -125